# Conformers (calculated, gas phase, atoms numbered as in the SMILES, hydrogens last, ±0.004 eV)

## C=C[C@@H]1NNC[C@@]1(CC/C(=N/O)c1nnn[nH]1)S(N)(=O)=O

conformer  shape                                                                                                                            relative energy (eV)
1          C1-C2-C3-N4 1°; C6-C7-C8-C9 58°; C7-C8-C9-C10 165°; C8-C9-C10-N11 107°; C10-N11-O12-H34 -180°; hydrogen bond N19-H···N14 2.13 Å  0.000
2          C1-C2-C3-N4 1°; C6-C7-C8-C9 61°; C7-C8-C9-C10 -156°; C8-C9-C10-N11 -109°; C10-N11-O12-H34 -180°                                  0.000
3          C1-C2-C3-N4 -10°; C6-C7-C8-C9 -47°; C7-C8-C9-C10 180°; C8-C9-C10-N11 -106°; C10-N11-O12-H34 178°                                 0.029
4          C1-C2-C3-N4 -2°; C6-C7-C8-C9 -48°; C7-C8-C9-C10 -176°; C8-C9-C10-N11 3°; C10-N11-O12-H34 -179°                                   0.073
5          C1-C2-C3-N4 -1°; C6-C7-C8-C9 -58°; C7-C8-C9-C10 90°; C8-C9-C10-N11 7°; C10-N11-O12-H34 180°                                      0.150

## C=C[C@@H]1NNC[C@@]1(CC/C(=N\O)c1nnn[nH]1)S(N)(=O)=O

conformer  shape                                                                                                                               relative energy (eV)
1          C1-C2-C3-N4 -112°; C6-C7-C8-C9 -55°; C7-C8-C9-C10 179°; C8-C9-C10-N11 -87°; C10-N11-O12-H34 -180°                                   0.000
2          C1-C2-C3-N4 -17°; C6-C7-C8-C9 -41°; C7-C8-C9-C10 -68°; C8-C9-C10-N11 113°; C10-N11-O12-H34 180°                                     0.015
3          C1-C2-C3-N4 -9°; C6-C7-C8-C9 39°; C7-C8-C9-C10 77°; C8-C9-C10-N11 74°; C10-N11-O12-H34 175°                                         0.022
4          C1-C2-C3-N4 7°; C6-C7-C8-C9 44°; C7-C8-C9-C10 164°; C8-C9-C10-N11 -80°; C10-N11-O12-H34 177°                                        0.054
5          C1-C2-C3-N4 -11°; C6-C7-C8-C9 -180°; C7-C8-C9-C10 175°; C8-C9-C10-N11 -79°; C10-N11-O12-H34 -178°; hydrogen bond N4-H···O20 2.26 Å  0.059

## C=C[C@@H]1NNC[C@]1(CC/C(=N/O)c1nnn[nH]1)S(N)(=O)=O

conformer  shape                                                                                                                             relative energy (eV)
1          C1-C2-C3-N4 1°; C6-C7-C8-C9 -60°; C7-C8-C9-C10 159°; C8-C9-C10-N11 106°; C10-N11-O12-H34 -179°; hydrogen bond N4-H···O21 2.28 Å   0.000
2          C1-C2-C3-N4 -6°; C6-C7-C8-C9 160°; C7-C8-C9-C10 163°; C8-C9-C10-N11 99°; C10-N11-O12-H34 -179°; hydrogen bond N19-H···N14 2.19 Å  0.010
3          C1-C2-C3-N4 -132°; C6-C7-C8-C9 -55°; C7-C8-C9-C10 -96°; C8-C9-C10-N11 -32°; C10-N11-O12-H34 176°                                  0.164
4          C1-C2-C3-N4 -124°; C6-C7-C8-C9 58°; C7-C8-C9-C10 83°; C8-C9-C10-N11 64°; C10-N11-O12-H34 179°; hydrogen bond N5-H···O21 2.28 Å    0.202

## NC[C@@H](CO)[C@@H]1C[C@@H]2C[C@@H]2COC[C@@H]1CN

conformer  shape                                                                                                                                                         relative energy (eV)
1          H17-N1-C2-C3 -71°; N1-C2-C3-C4 -65°; C2-C3-C4-O5 69°; C3-C4-O5-H24 -45°; C2-C3-C6-C7 178°; hydrogen bond O5-H···N1 1.98 Å                                     0.000
2          H17-N1-C2-C3 -76°; N1-C2-C3-C4 -64°; C2-C3-C4-O5 75°; C3-C4-O5-H24 -51°; C2-C3-C6-C7 -178°; hydrogen bond O5-H···N1 2.03 Å; hydrogen bond N16-H···O12 2.24 Å  0.074
3          H17-N1-C2-C3 69°; N1-C2-C3-C4 60°; C2-C3-C4-O5 -170°; C3-C4-O5-H24 -67°; C2-C3-C6-C7 -92°; hydrogen bond O5-H···O12 1.94 Å                                    0.086
4          H17-N1-C2-C3 177°; N1-C2-C3-C4 -33°; C2-C3-C4-O5 -45°; C3-C4-O5-H24 69°; C2-C3-C6-C7 -56°; hydrogen bond O5-H···N1 2.06 Å                                     0.120
5          H17-N1-C2-C3 -79°; N1-C2-C3-C4 48°; C2-C3-C4-O5 55°; C3-C4-O5-H24 178°; C2-C3-C6-C7 179°                                                                      0.145

## NC[C@@H](CO)[C@@H]1C[C@H]2C[C@@H]2COC[C@@H]1CN

conformer  shape                                                                                                                                                      relative energy (eV)
1          H17-N1-C2-C3 171°; N1-C2-C3-C4 -68°; C2-C3-C4-O5 74°; C3-C4-O5-H24 -47°; C2-C3-C6-C7 -175°; hydrogen bond O5-H···N1 2.04 Å                                 0.000
2          H17-N1-C2-C3 76°; N1-C2-C3-C4 57°; C2-C3-C4-O5 -77°; C3-C4-O5-H24 56°; C2-C3-C6-C7 -83°; hydrogen bond O5-H···N1 2.02 Å                                    0.098
3          H17-N1-C2-C3 -180°; N1-C2-C3-C4 38°; C2-C3-C4-O5 46°; C3-C4-O5-H24 -72°; C2-C3-C6-C7 -81°; hydrogen bond O5-H···N1 2.22 Å                                  0.129
4          H17-N1-C2-C3 -70°; N1-C2-C3-C4 -71°; C2-C3-C4-O5 57°; C3-C4-O5-H24 -32°; C2-C3-C6-C7 43°; hydrogen bond N1-H···N16 2.29 Å; hydrogen bond O5-H···N1 1.96 Å  0.164
5          H17-N1-C2-C3 65°; N1-C2-C3-C4 -67°; C2-C3-C4-O5 -47°; C3-C4-O5-H24 -169°; C2-C3-C6-C7 -179°                                                                0.173

## NC[C@@H](CO)[C@@H]1C[C@H]2C[C@H]2COC[C@@H]1CN

conformer  shape                                                                                                                                                          relative energy (eV)
1          H17-N1-C2-C3 68°; N1-C2-C3-C4 65°; C2-C3-C4-O5 -64°; C3-C4-O5-H24 42°; C2-C3-C6-C7 -47°; hydrogen bond O5-H···N1 1.91 Å                                        0.000
2          H17-N1-C2-C3 72°; N1-C2-C3-C4 57°; C2-C3-C4-O5 -71°; C3-C4-O5-H24 52°; C2-C3-C6-C7 168°; hydrogen bond O5-H···N1 1.94 Å                                        0.026
3          H17-N1-C2-C3 164°; N1-C2-C3-C4 62°; C2-C3-C4-O5 -165°; C3-C4-O5-H24 -49°; C2-C3-C6-C7 -84°; hydrogen bond O5-H···N16 1.82 Å; hydrogen bond N16-H···O12 2.20 Å  0.116
4          H17-N1-C2-C3 -54°; N1-C2-C3-C4 161°; C2-C3-C4-O5 48°; C3-C4-O5-H24 76°; C2-C3-C6-C7 -82°                                                                       0.169
5          H17-N1-C2-C3 72°; N1-C2-C3-C4 61°; C2-C3-C4-O5 -72°; C3-C4-O5-H24 51°; C2-C3-C6-C7 -74°; hydrogen bond O5-H···N1 2.00 Å                                        0.190